# Computed bond dissociation enthalpies (gas phase, 298.15 K, some bonds left out, from a machine-learned potential, ±0.5 kcal/mol)

## CC(=O)NC1CCSC1

| bond | radicals formed | bond dissociation enthalpy (kcal/mol) |
| --- | --- | --- |
| N-H | CC(=O)[N]C1CCSC1 + [H] | 108.7 |
| C-H | CC(=O)NC1[CH]CSC1 + [H] | 99.6 |
| C-H | [CH2]C(=O)NC1CCSC1 + [H] | 98.4 |
| C-N | C[C]=O + [NH]C1CCSC1 | 97.7 |
| C-N | CC([NH])=O + [CH]1CCSC1 | 96.0 |
| C-H | CC(=O)N[C]1CCSC1 + [H] | 95.3 |
| C-H | CC(=O)NC1C[CH]SC1 + [H] | 91.7 |
| C-H | CC(=O)NC1[CH]SCC1 + [H] | 91.4 |
| C-C | [CH3] + O=[C]NC1CCSC1 | 88.5 |

## CC(=O)NC1CNC1

| bond | radicals formed | bond dissociation enthalpy (kcal/mol) |
| --- | --- | --- |
| C-H | [CH2]C(=O)NC1CNC1 + [H] | 98.2 |
| C-N | CC([NH])=O + [CH]1CNC1 | 97.9 |
| C-H | CC(=O)N[C]1CNC1 + [H] | 96.2 |
| C-N | C[C]=O + [NH]C1CNC1 | 95.1 |
| N-H | CC(=O)NC1C[N]C1 + [H] | 93.9 |
| C-H | CC(=O)NC1[CH]NC1 + [H] | 93.2 |
| C-C | [CH3] + O=[C]NC1CNC1 | 87.9 |

## CC(=O)NC1CNCS1

| bond | radicals formed | bond dissociation enthalpy (kcal/mol) |
| --- | --- | --- |
| N-H | CC(=O)[N]C1CNCS1 + [H] | 104.7 |
| C-H | [CH2]C(=O)NC1CNCS1 + [H] | 98.4 |
| C-H | CC(=O)NC1[CH]NCS1 + [H] | 96.7 |
| N-H | CC(=O)NC1C[N]CS1 + [H] | 95.7 |
| C-N | C[C]=O + [NH]C1CNCS1 | 94.0 |
| C-H | CC(=O)N[C]1CNCS1 + [H] | 92.4 |
| C-H | CC(=O)NC1CN[CH]S1 + [H] | 91.8 |
| C-N | CC([NH])=O + [CH]1CNCS1 | 89.7 |
| C-C | [CH3] + O=[C]NC1CNCS1 | 88.5 |

## CC(=O)NC1CSC1

| bond | radicals formed | bond dissociation enthalpy (kcal/mol) |
| --- | --- | --- |
| C-H | [CH2]C(=O)NC1CSC1 + [H] | 98.4 |
| C-N | CC([NH])=O + [CH]1CSC1 | 96.1 |
| C-N | C[C]=O + [NH]C1CSC1 | 95.3 |
| C-H | CC(=O)N[C]1CSC1 + [H] | 93.9 |
| C-H | CC(=O)NC1[CH]SC1 + [H] | 92.3 |
| C-C | [CH3] + O=[C]NC1CSC1 | 87.9 |

## CC(=O)Nc1ccns1

| bond | radicals formed | bond dissociation enthalpy (kcal/mol) |
| --- | --- | --- |
| C-H | CC(=O)Nc1[c]cns1 + [H] | 116.7 |
| C-N | CC([NH])=O + [c]1ccns1 | 113.9 |
| C-H | CC(=O)Nc1c[c]ns1 + [H] | 110.1 |
| C-H | [CH2]C(=O)Nc1ccns1 + [H] | 97.8 |
| N-H | CC(=O)[N]c1ccns1 + [H] | 92.7 |
| C-C | [CH3] + O=[C]Nc1ccns1 | 91.2 |
| C-N | C[C]=O + [NH]c1ccns1 | 81.9 |

## CC(=O)Nc1ccsn1

| bond | radicals formed | bond dissociation enthalpy (kcal/mol) |
| --- | --- | --- |
| C-H | CC(=O)Nc1[c]csn1 + [H] | 117.5 |
| C-H | CC(=O)Nc1c[c]sn1 + [H] | 117.1 |
| C-N | CC([NH])=O + [c]1ccsn1 | 112.1 |
| N-H | CC(=O)[N]c1ccsn1 + [H] | 101.9 |
| C-H | [CH2]C(=O)Nc1ccsn1 + [H] | 98.0 |
| C-C | [CH3] + O=[C]Nc1ccsn1 | 89.1 |
| C-N | C[C]=O + [NH]c1ccsn1 | 85.7 |

## CC(=O)Nc1cnon1

| bond | radicals formed | bond dissociation enthalpy (kcal/mol) |
| --- | --- | --- |
| C-H | CC(=O)Nc1[c]non1 + [H] | 120.6 |
| C-N | CC([NH])=O + [c]1cnon1 | 117.7 |
| N-H | CC(=O)[N]c1cnon1 + [H] | 103.5 |
| C-H | [CH2]C(=O)Nc1cnon1 + [H] | 98.2 |
| C-C | [CH3] + O=[C]Nc1cnon1 | 90.9 |
| C-N | C[C]=O + [NH]c1cnon1 | 87.0 |